Distorted molecules, computed forces (kcal/mol/Å, ±0.2) and positions (Å). Atoms in the order of the SMILES, hydrogens last

## CC(C)(C)c1ccc(Br)o1

Energy above the relaxed shape: 28.5 kcal/mol

atom Fx Fy Fz x y z
C1 -24.2 -33.7 53.2 -0.878 1.751 -0.146
C2 23.0 108.1 -41.2 -0.197 0.455 0.576
C3 -121.4 42.9 34.0 -1.109 -0.146 1.495
C4 6.2 46.0 -12.8 0.985 1.017 1.364
C5 -6.7 26.0 42.1 0.229 -0.439 -0.514
C6 4.0 -62.6 -56.3 1.423 -0.910 -0.822
C7 -84.9 72.0 53.9 1.186 -1.930 -1.895
C8 72.9 17.3 27.5 -0.202 -1.867 -2.082
Br9 -25.4 -14.8 -21.1 -1.218 -2.726 -3.279
O10 -8.3 -32.6 -33.4 -0.772 -0.938 -1.237
H11 10.2 -22.6 -32.8 -1.208 2.473 0.687
H12 13.5 12.9 -12.1 -0.172 2.186 -0.805
H13 5.8 12.0 5.5 -1.744 1.365 -0.711
H14 26.0 -43.7 35.1 -0.729 -0.958 1.989
H15 13.1 3.4 2.6 -2.033 -0.511 0.992
H16 30.8 -39.5 -34.0 -1.564 0.651 2.269
H17 -12.8 -24.9 -14.2 0.764 1.845 2.095
H18 25.3 -25.9 22.7 1.408 0.220 1.889
H19 -5.5 -15.1 -1.4 1.746 1.520 0.737
H20 22.3 9.2 12.3 2.338 -0.740 -0.347
H21 36.0 -34.3 -29.6 1.870 -2.507 -2.376

Bond to hydrogen, length, relaxed length, force on H away from its neighbour:
C1–H11 1.151 1.092 -40.9
C1–H12 1.059 1.089 21.8
C1–H13 1.104 1.089 -11.6
C3–H14 1.024 1.090 61.3
C3–H15 1.114 1.089 -13.2
C3–H16 1.201 1.091 -59.8
C4–H17 1.126 1.091 -25.0
C4–H18 1.044 1.089 41.4
C4–H19 1.107 1.090 -9.8
C6–H20 1.045 1.076 26.6
C7–H21 1.016 1.073 57.7

## CP(C)C1C=CNC=C1

Energy above the relaxed shape: 69.5 kcal/mol

atom Fx Fy Fz x y z
C1 0.8 1.3 -0.5 -1.288 -1.354 0.482
P2 2.5 -1.5 0.2 0.421 -1.275 1.141
C3 0.3 0.4 -1.3 0.102 -0.336 2.691
C4 23.4 -16.2 25.1 1.134 0.089 0.066
C5 -0.2 -0.4 0.5 1.337 -0.455 -1.323
C6 9.4 -30.8 -31.5 0.525 -0.121 -2.333
N7 32.7 -98.5 -62.7 -0.517 0.792 -2.174
C8 -254.5 265.0 -123.7 -0.277 1.358 -1.044
C9 143.7 -63.6 183.9 0.313 1.344 -0.002
H10 -0.3 -0.4 -0.1 -1.263 -1.741 -0.536
H11 -0.5 -0.4 0.2 -1.869 -2.041 1.095
H12 -0.7 -0.1 0.2 -1.768 -0.375 0.478
H13 -0.3 0.3 0.2 -0.530 0.537 2.523
H14 0.2 0.0 0.2 1.048 -0.015 3.126
H15 -0.3 -0.1 0.2 -0.390 -0.992 3.406
H16 2.6 -3.3 -0.5 2.105 0.301 0.524
H17 -0.7 0.3 -0.3 2.125 -1.172 -1.498
H18 3.1 -2.3 -0.5 0.632 -0.540 -3.322
H19 -0.8 12.8 13.3 -0.889 1.195 -3.014
H20 46.4 -64.5 5.8 -1.088 2.503 -1.100
H21 -6.9 1.9 -9.0 0.326 2.035 0.826

Bond to hydrogen, length, relaxed length, force on H away from its neighbour:
C1–H10 1.089 1.089 0.2
C1–H11 1.089 1.089 0.6
C1–H12 1.090 1.090 0.2
C3–H13 1.091 1.091 0.4
C3–H14 1.090 1.090 0.3
C3–H15 1.088 1.088 0.3
C4–H16 1.094 1.094 1.5
C5–H17 1.080 1.080 -0.7
C6–H18 1.079 1.079 1.7
N7–H19 1.003 1.003 -5.7
C8–H20 1.404 1.080 -79.6
C9–H21 1.079 1.079 -5.8

## C=C(F)/C=C/c1ccc(C#N)cc1

Energy above the relaxed shape: 19.2 kcal/mol

atom Fx Fy Fz x y z
C1 -0.3 0.0 0.0 -1.715 4.206 0.278
C2 -0.1 0.4 0.1 -0.713 3.353 0.489
F3 0.1 0.0 0.0 0.423 3.802 1.054
C4 -0.7 -0.1 -0.3 -0.706 1.942 0.167
C5 -0.1 -0.8 -0.2 0.342 1.138 0.406
C6 0.6 1.0 0.3 0.414 -0.290 0.102
C7 -2.2 -1.0 -0.9 -0.634 -0.999 -0.501
C8 -5.5 10.3 0.0 -0.517 -2.350 -0.769
C9 -8.5 100.6 19.9 0.659 -3.028 -0.437
C10 26.1 -311.7 -61.2 0.770 -4.318 -0.689
N11 -15.9 193.0 37.8 0.873 -5.562 -0.933
C12 3.3 10.6 3.7 1.713 -2.340 0.163
C13 1.3 -1.3 0.4 1.584 -0.985 0.426
H14 0.1 -0.3 0.0 -1.626 5.245 0.551
H15 0.2 0.1 0.0 -2.627 3.849 -0.173
H16 0.4 0.1 0.2 -1.616 1.573 -0.287
H17 0.3 0.0 0.1 1.222 1.570 0.865
H18 0.4 -0.2 0.1 -1.551 -0.491 -0.766
H19 0.7 -0.3 0.2 -1.330 -2.889 -1.234
H20 -0.3 -0.5 -0.2 2.621 -2.866 0.417
H21 0.0 0.1 0.0 2.402 -0.451 0.892

Bond to hydrogen, length, relaxed length, force on H away from its neighbour:
C1–H14 1.078 1.078 -0.3
C1–H15 1.078 1.078 -0.2
C4–H16 1.082 1.082 -0.5
C5–H17 1.082 1.082 0.3
C7–H18 1.081 1.081 -0.5
C8–H19 1.081 1.081 -0.5
C12–H20 1.080 1.080 -0.1
C13–H21 1.082 1.082 0.0

## COOc1cccc(CC#N)c1

Energy above the relaxed shape: 88.3 kcal/mol

atom Fx Fy Fz x y z
C1 -25.2 16.4 -107.2 1.202 1.135 -2.843
O2 43.9 -42.5 17.3 0.051 0.327 -2.706
O3 -27.0 22.2 16.6 0.679 -0.926 -2.038
C4 44.4 -69.1 -67.0 0.383 -0.932 -0.639
C5 -131.9 252.4 178.5 0.927 -2.129 -0.015
C6 -106.9 91.8 -91.4 0.868 -2.070 1.422
C7 63.3 -66.0 32.3 -0.115 -1.081 1.939
C8 -58.6 20.4 224.0 -0.646 -0.075 1.138
C9 66.0 -82.2 100.7 -1.568 1.006 1.812
C10 12.5 109.2 -92.8 -1.512 2.290 1.357
N11 -7.4 -38.5 41.5 -1.390 3.250 0.678
C12 -3.0 56.2 -226.8 -0.375 0.042 -0.072
H13 -25.5 -18.9 10.8 2.048 0.823 -3.517
H14 17.5 24.5 66.5 1.646 1.391 -1.970
H15 11.0 -4.0 25.4 0.762 1.973 -3.454
H16 127.8 -183.1 -143.8 1.349 -2.749 -0.503
H17 28.7 -57.8 48.0 1.121 -2.848 1.999
H18 -5.2 26.8 -30.5 -0.296 -1.304 3.032
H19 -6.5 -2.7 -41.2 -1.263 1.043 2.941
H20 -58.3 -15.2 -5.7 -2.515 0.620 1.900
H21 40.2 -39.6 44.9 -0.929 0.820 -0.804

Bond to hydrogen, length, relaxed length, force on H away from its neighbour:
C1–H13 1.126 1.087 -20.4
C1–H14 1.012 1.090 71.2
C1–H15 1.127 1.087 -21.0
C5–H16 0.895 1.080 265.6
C6–H17 1.001 1.081 79.8
C7–H18 1.130 1.082 -34.0
C9–H19 1.170 1.089 -41.5
C9–H20 1.026 1.091 59.0
C12–H21 1.203 1.077 -71.4

## CC(=O)O/C=C/C=C\c1ccc(Cl)cc1

Energy above the relaxed shape: 37.9 kcal/mol

atom Fx Fy Fz x y z
C1 -10.7 59.8 -25.0 0.434 -5.218 -0.403
C2 28.3 39.4 -27.4 0.831 -4.075 -1.313
O3 -26.8 -4.1 40.8 1.406 -4.124 -2.386
O4 -2.2 -79.6 10.9 0.523 -2.804 -0.711
C5 23.1 -23.8 -97.1 0.826 -1.689 -1.361
C6 -28.9 26.5 19.6 0.599 -0.536 -0.801
C7 28.1 -56.4 3.6 0.775 0.678 -1.562
C8 18.2 153.8 -19.3 0.565 1.852 -1.067
C9 -43.4 -62.5 -7.2 -0.098 2.373 0.132
C10 -65.4 -49.4 29.4 0.332 3.462 0.851
C11 19.7 56.5 -11.4 -0.314 3.819 2.027
C12 -8.6 -68.5 -22.1 -1.471 3.231 2.396
Cl13 -25.6 20.3 45.5 -2.230 3.634 3.807
C14 -12.8 -20.8 -24.6 -1.942 2.084 1.719
C15 -8.0 0.8 27.4 -1.287 1.676 0.528
H16 4.3 -18.1 11.1 0.684 -6.094 -0.958
H17 -6.4 -13.1 2.0 -0.630 -5.048 -0.270
H18 9.4 -18.9 8.3 0.886 -4.946 0.537
H19 -11.7 4.6 58.8 1.157 -1.812 -2.489
H20 12.1 6.1 -11.5 0.128 -0.546 0.195
H21 -5.9 -0.5 -4.0 1.363 0.592 -2.466
H22 -16.0 -47.2 20.0 0.968 2.785 -1.677
H23 78.8 53.5 -27.2 1.085 3.970 0.461
H24 5.3 -14.1 -5.3 -0.046 4.741 2.563
H25 28.8 26.0 -11.6 -2.836 1.488 2.095
H26 16.4 29.6 16.4 -1.697 0.793 -0.050

Bond to hydrogen, length, relaxed length, force on H away from its neighbour:
C1–H16 1.067 1.082 10.1
C1–H17 1.086 1.088 4.5
C1–H18 1.078 1.087 6.4
C5–H19 1.182 1.080 -59.9
C6–H20 1.102 1.081 -15.6
C7–H21 1.082 1.084 0.2
C8–H22 1.185 1.083 -52.9
C10–H23 0.989 1.082 98.3
C11–H24 1.100 1.080 -13.1
C14–H25 1.138 1.080 -40.1
C15–H26 1.132 1.080 -37.4

## C=CC(=C=O)Cc1ccccc1

Energy above the relaxed shape: 8.7 kcal/mol

atom Fx Fy Fz x y z
C1 0.2 -0.5 -0.5 2.052 -2.194 2.423
C2 0.1 -0.1 0.4 1.958 -2.187 1.087
C3 -0.2 -0.2 -0.8 1.126 -1.259 0.333
C4 0.2 -0.2 -0.7 1.118 -1.335 -0.990
O5 -0.1 0.1 1.1 1.123 -1.417 -2.148
C6 -3.5 -1.9 -0.9 0.272 -0.218 1.022
C7 42.9 32.1 4.3 -0.522 0.614 0.053
C8 -56.8 -132.4 55.7 -1.720 0.262 -0.445
C9 -11.9 40.7 -35.2 -2.474 0.906 -1.348
C10 -3.4 7.5 -7.1 -1.952 2.095 -1.842
C11 0.1 0.3 -0.4 -0.716 2.546 -1.389
C12 8.9 5.8 2.0 -0.006 1.807 -0.449
H13 -0.1 0.3 -0.1 2.684 -2.913 2.922
H14 -0.2 0.1 0.2 1.507 -1.494 3.040
H15 -0.2 0.4 0.1 2.526 -2.910 0.514
H16 -0.4 -0.1 -0.1 -0.401 -0.728 1.716
H17 -0.8 0.4 -0.7 0.922 0.425 1.621
H18 21.5 48.4 -19.9 -2.168 -0.758 -0.025
H19 2.4 -2.9 3.4 -3.435 0.550 -1.693
H20 0.6 1.2 -0.3 -2.503 2.668 -2.574
H21 -0.1 -0.3 0.2 -0.305 3.471 -1.769
H22 0.7 1.3 -0.6 0.955 2.159 -0.098

Bond to hydrogen, length, relaxed length, force on H away from its neighbour:
C1–H13 1.080 1.080 -0.3
C1–H14 1.081 1.081 0.3
C2–H15 1.083 1.083 -0.4
C6–H16 1.093 1.093 0.2
C6–H17 1.093 1.093 -0.6
C8–H18 1.191 1.083 -56.6
C9–H19 1.081 1.081 -2.3
C10–H20 1.081 1.081 0.5
C11–H21 1.081 1.081 -0.4
C12–H22 1.082 1.082 0.9